**Bond dissociation enthalpies of CC(=O)CCC(C)C=O, calculated (isolated molecules, 298.15 K, machine-learned potential, ±0.5 kcal/mol)**

bond	radicals formed	bond dissociation enthalpy (kcal/mol)
C-C	[CH2]CC(C)=O + C[CH]C=O	79.5
C-C	CC(=O)CC[CH]C=O + methyl radical, [CH3]	79.8
C-C	C[CH]CCC(C)=O + formyl radical, [CH]=O	83.2
C-C	methyl radical, [CH3] + CC(C=O)CC[C]=O	84.9
C-C	acetyl radical, C[C]=O + [CH2]CC(C)C=O	85.0
C-C	[CH2]C(C)=O + [CH2]C(C)C=O	85.1
C-H	C[C](C=O)CCC(C)=O + hydrogen atom, [H]	86.9
C-H	CC(=O)CCC(C)[C]=O + hydrogen atom, [H]	89.3
C-H	CC(=O)[CH]CC(C)C=O + hydrogen atom, [H]	91.7
C-H	[CH2]C(=O)CCC(C)C=O + hydrogen atom, [H]	97.1
C-H	CC(=O)C[CH]C(C)C=O + hydrogen atom, [H]	99.6
C-H	[CH2]C(C=O)CCC(C)=O + hydrogen atom, [H]	101.9